# Bond dissociation enthalpy by substituent (calculated, gas phase, 298.15 K, from a machine-learned potential, ±2 kJ/mol)

substituent: molecule; product; bond dissociation enthalpy (kJ/mol)
tert-butyl: COC(=O)OCC(C)(C)C; C[O] + CC(C)(C)CO[C]=O; 427.9
trimethylsilyl: COC(=O)OC[Si](C)(C)C; C[O] + C[Si](C)(C)CO[C]=O; 426.3
methylsulfinyl: COC(=O)OCS(C)=O; C[O] + CS(=O)CO[C]=O; 430.6
ethyl: CCCOC(=O)OC; CCCO[C]=O + C[O]; 427.7
dimethylamino: COC(=O)OCN(C)C; C[O] + CN(C)CO[C]=O; 420.6
phenoxy: COC(=O)OCOc1ccccc1; C[O] + O=[C]OCOc1ccccc1; 428.6
formyl: COC(=O)OCC=O; C[O] + O=[C]OCC=O; 434.9
2-thienyl: COC(=O)OCc1cccs1; C[O] + O=[C]OCc1cccs1; 427.8
hydroxy: COC(=O)OCO; C[O] + O=[C]OCO; 434.1
carbamoyl: COC(=O)OCC(N)=O; C[O] + NC(=O)CO[C]=O; 432.8
fluoro: COC(=O)OCF; C[O] + O=[C]OCF; 430.8
2-hydroxyethyl: COC(=O)OCCCO; C[O] + O=[C]OCCCO; 433.2
ethynyl: C#CCOC(=O)OC; C#CCO[C]=O + C[O]; 429.4
vinyl: C=CCOC(=O)OC; C=CCO[C]=O + C[O]; 428.1
phenyl: COC(=O)OCc1ccccc1; C[O] + O=[C]OCc1ccccc1; 427.7
carboxy: COC(=O)OCC(=O)O; C[O] + O=[C]OCC(=O)O; 435.1
4-fluorophenyl: COC(=O)OCc1ccc(F)cc1; C[O] + O=[C]OCc1ccc(F)cc1; 428.6
4-pyridyl: COC(=O)OCc1ccncc1; C[O] + O=[C]OCc1ccncc1; 430.1
methoxy: COCOC(=O)OC; COCO[C]=O + C[O]; 422.7
propynyl: CC#CCOC(=O)OC; CC#CCO[C]=O + C[O]; 427.6
methyl: CCOC(=O)OC; CCO[C]=O + C[O]; 427.9
nitro: COC(=O)OC[N+](=O)[O-]; C[O] + O=[C]OC[N+](=O)[O-]; 443.1
mercapto: COC(=O)OCS; C[O] + O=[C]OCS; 432.0
acetyl: COC(=O)OCC(C)=O; C[O] + CC(=O)CO[C]=O; 433.9
oxiranyl: COC(=O)OCC1CO1; C[O] + O=[C]OCC1CO1; 429.9
4-chlorophenyl: COC(=O)OCc1ccc(Cl)cc1; C[O] + O=[C]OCc1ccc(Cl)cc1; 429.0
propargyl: C#CCCOC(=O)OC; C#CCCO[C]=O + C[O]; 429.9
4-nitrophenyl: COC(=O)OCc1ccc([N+](=O)[O-])cc1; C[O] + O=[C]OCc1ccc([N+](=O)[O-])cc1; 431.1
4-(trifluoromethyl)phenyl: COC(=O)OCc1ccc(C(F)(F)F)cc1; C[O] + O=[C]OCc1ccc(C(F)(F)F)cc1; 430.0
4-methylphenyl: COC(=O)OCc1ccc(C)cc1; C[O] + Cc1ccc(CO[C]=O)cc1; 427.0
acetoxy: COC(=O)OCOC(C)=O; C[O] + CC(=O)OCO[C]=O; 430.0
cyanomethyl: COC(=O)OCCC#N; C[O] + N#CCCO[C]=O; 434.2
4-aminophenyl: COC(=O)OCc1ccc(N)cc1; C[O] + Nc1ccc(CO[C]=O)cc1; 425.8
acetamido: COC(=O)OCNC(C)=O; C[O] + CC(=O)NCO[C]=O; 431.3
methoxycarbonyl: COC(=O)COC(=O)OC; COC(=O)CO[C]=O + C[O]; 434.3
methylthio: COC(=O)OCSC; C[O] + CSCO[C]=O; 425.2
isopropenyl: C=C(C)COC(=O)OC; C=C(C)CO[C]=O + C[O]; 427.4
trifluoromethoxy: COC(=O)OCOC(F)(F)F; C[O] + O=[C]OCOC(F)(F)F; 432.8
cyano: COC(=O)OCC#N; C[O] + N#CCO[C]=O; 436.0
difluoromethyl: COC(=O)OCC(F)F; C[O] + O=[C]OCC(F)F; 435.0

nitro: NC(=O)c1cocc1[N+](=O)[O-]; NC(=O)c1[c]occ1[N+](=O)[O-] + [H]; 513.2
acetyl: CC(=O)c1cocc1C(N)=O; CC(=O)c1co[c]c1C(N)=O + [H]; 511.5
methylsulfonyl: CS(=O)(=O)c1cocc1C(N)=O; CS(=O)(=O)c1co[c]c1C(N)=O + [H]; 511.6
benzyl: NC(=O)c1cocc1Cc1ccccc1; NC(=O)c1[c]occ1Cc1ccccc1 + [H]; 499.6
methyl: Cc1cocc1C(N)=O; Cc1co[c]c1C(N)=O + [H]; 495.7
phenyl: NC(=O)c1cocc1-c1ccccc1; NC(=O)c1[c]occ1-c1ccccc1 + [H]; 506.7
tert-butyl: CC(C)(C)c1cocc1C(N)=O; CC(C)(C)c1co[c]c1C(N)=O + [H]; 495.7
amino: NC(=O)c1cocc1N; NC(=O)c1[c]occ1N + [H]; 494.7
cyano: N#Cc1cocc1C(N)=O; N#Cc1co[c]c1C(N)=O + [H]; 513.4
ethyl: CCc1cocc1C(N)=O; CCc1co[c]c1C(N)=O + [H]; 494.9
hydroxy: NC(=O)c1cocc1O; NC(=O)c1[c]occ1O + [H]; 494.1
formyl: NC(=O)c1cocc1C=O; NC(=O)c1[c]occ1C=O + [H]; 512.1
mercapto: NC(=O)c1cocc1S; NC(=O)c1[c]occ1S + [H]; 499.5
methoxycarbonyl: COC(=O)c1cocc1C(N)=O; COC(=O)c1co[c]c1C(N)=O + [H]; 511.9
vinyl: C=Cc1cocc1C(N)=O; C=Cc1co[c]c1C(N)=O + [H]; 498.6
fluoro: NC(=O)c1cocc1F; NC(=O)c1[c]occ1F + [H]; 508.6
carbamoyl: NC(=O)c1cocc1C(N)=O; NC(=O)c1[c]occ1C(N)=O + [H]; 511.4
methylthio: CSc1cocc1C(N)=O; CSc1co[c]c1C(N)=O + [H]; 498.0
carboxy: NC(=O)c1cocc1C(=O)O; NC(=O)c1[c]occ1C(=O)O + [H]; 504.0
methoxy: COc1cocc1C(N)=O; COc1co[c]c1C(N)=O + [H]; 507.1
aminomethyl: NCc1cocc1C(N)=O; NCc1co[c]c1C(N)=O + [H]; 507.5
acetamido: CC(=O)Nc1cocc1C(N)=O; CC(=O)Nc1co[c]c1C(N)=O + [H]; 495.5
acetoxy: CC(=O)Oc1cocc1C(N)=O; CC(=O)Oc1co[c]c1C(N)=O + [H]; 506.7
ethynyl: C#Cc1cocc1C(N)=O; C#Cc1co[c]c1C(N)=O + [H]; 510.1
isopropyl: CC(C)c1cocc1C(N)=O; CC(C)c1co[c]c1C(N)=O + [H]; 494.5
dimethylamino: CN(C)c1cocc1C(N)=O; CN(C)c1co[c]c1C(N)=O + [H]; 506.0
chloro: NC(=O)c1cocc1Cl; NC(=O)c1[c]occ1Cl + [H]; 509.3
hydroxymethyl: NC(=O)c1cocc1CO; NC(=O)c1[c]occ1CO + [H]; 496.5
cyclopropyl: NC(=O)c1cocc1C1CC1; NC(=O)c1[c]occ1C1CC1 + [H]; 501.6
bromo: NC(=O)c1cocc1Br; NC(=O)c1[c]occ1Br + [H]; 509.2

4-aminophenyl: CCCC(CO)c1ccc(N)cc1; CCC[C](CO)c1ccc(N)cc1 + [H]; 370.6
bromo: CCCC(Br)CO; CCC[C](Br)CO + [H]; 413.8
2-oxopropyl: CCCC(CO)CC(C)=O; CCC[C](CO)CC(C)=O + [H]; 403.3
methylthio: CCCC(CO)SC; CCC[C](CO)SC + [H]; 393.8
amino: CCCC(N)CO; CCC[C](N)CO + [H]; 385.0
aminomethyl: CCCC(CN)CO; CCC[C](CN)CO + [H]; 412.8
isopropenyl: C=C(C)C(CO)CCC; C=C(C)[C](CO)CCC + [H]; 365.3
H: CCCCCO; CCC[CH]CO + [H]; 415.8